Isomers of C9H13NS (calculated, isolated molecules, 298.15 K, from a machine-learned potential, ±2 kJ/mol)

isomer: relative enthalpy (kJ/mol)
- CSc1ccnc(C(C)C)c1: 0.0
- CN(C)CSc1ccccc1: 63.0